# Conformers, calculated (gas phase, atoms numbered as in the SMILES, hydrogens last, from a machine-learned potential, ±0.1 kcal/mol)

## NC[C@@]1(/C=N\O)CC[C@@](CCO)(N(CF)c2cccnc2)SC1

conformer: shape, relative energy (kcal/mol)
1: H24-N1-C2-C3 164°; N1-C2-C3-C4 49°; C2-C3-C4-N5 59°; C4-N5-O6-H29 180°; C8-C9-C10-C11 53°; C2 on C3 equatorial; C4 on C3 axial; C10 on C9 equatorial; N13 on C9 axial, 0.00
2: H24-N1-C2-C3 86°; N1-C2-C3-C4 179°; C2-C3-C4-N5 67°; C4-N5-O6-H29 180°; C8-C9-C10-C11 -50°; C2 on C3 equatorial; C4 on C3 axial; C10 on C9 equatorial; N13 on C9 axial, 1.29
3: H24-N1-C2-C3 152°; N1-C2-C3-C4 177°; C2-C3-C4-N5 -67°; C4-N5-O6-H29 -179°; C8-C9-C10-C11 53°; C2 on C3 equatorial; C4 on C3 axial; C10 on C9 equatorial; N13 on C9 axial, 1.43
4: H24-N1-C2-C3 92°; N1-C2-C3-C4 59°; C2-C3-C4-N5 66°; C4-N5-O6-H29 -179°; C8-C9-C10-C11 -52°; C2 on C3 equatorial; C4 on C3 axial; C10 on C9 equatorial; N13 on C9 axial, 1.82
5: H24-N1-C2-C3 81°; N1-C2-C3-C4 177°; C2-C3-C4-N5 68°; C4-N5-O6-H29 -179°; C8-C9-C10-C11 73°; C2 on C3 equatorial; C4 on C3 axial; C10 on C9 equatorial; N13 on C9 axial, 4.16

## NC[C@@]1(/C=N\O)CC[C@](CCO)(N(CF)c2cccnc2)SC1

1: H24-N1-C2-C3 166°; N1-C2-C3-C4 50°; C2-C3-C4-N5 58°; C4-N5-O6-H29 179°; C8-C9-C10-C11 -60°; C2 on C3 equatorial; C4 on C3 axial; C10 on C9 axial; N13 on C9 equatorial, 0.00
2: H24-N1-C2-C3 -148°; N1-C2-C3-C4 61°; C2-C3-C4-N5 66°; C4-N5-O6-H29 179°; C8-C9-C10-C11 -60°, 3.46
3: H24-N1-C2-C3 -68°; N1-C2-C3-C4 -165°; C2-C3-C4-N5 -67°; C4-N5-O6-H29 -180°; C8-C9-C10-C11 61°; C2 on C3 axial; C4 on C3 equatorial; C10 on C9 equatorial; N13 on C9 axial, 3.66
4: H24-N1-C2-C3 -62°; N1-C2-C3-C4 -172°; C2-C3-C4-N5 -179°; C4-N5-O6-H29 178°; C8-C9-C10-C11 -163°; C2 on C3 axial; C4 on C3 equatorial; C10 on C9 equatorial; N13 on C9 axial, 3.87
5: H24-N1-C2-C3 83°; N1-C2-C3-C4 -178°; C2-C3-C4-N5 68°; C4-N5-O6-H29 179°; C8-C9-C10-C11 71°, 5.44

## NC[C@@]1(/C=N/c2cccc3ccccc23)CC[C@H]2CCCN[C@H]2C1

1: H25-N1-C2-C3 -56°; N1-C2-C3-C4 -54°; C2-C3-C4-N5 -113°; C4-N5-C6-C7 49°, 0.00
2: H25-N1-C2-C3 166°; N1-C2-C3-C4 62°; C2-C3-C4-N5 103°; C4-N5-C6-C7 58°, 0.20
3: H25-N1-C2-C3 -64°; N1-C2-C3-C4 -67°; C2-C3-C4-N5 102°; C4-N5-C6-C7 50°, 0.28
4: H25-N1-C2-C3 69°; N1-C2-C3-C4 174°; C2-C3-C4-N5 3°; C4-N5-C6-C7 -51°, 0.96
5: H25-N1-C2-C3 -169°; N1-C2-C3-C4 62°; C2-C3-C4-N5 134°; C4-N5-C6-C7 50°, 2.00

## NC[C@@]1(C=O)[C@@H](CCCc2nn[nH]n2)C[C@@H]1Br

1: H18-N1-C2-C3 -151°; N1-C2-C3-C4 168°; C2-C3-C4-O5 136°; C3-C6-C7-C8 -75°; C6-C7-C8-C9 -60°, 0.00
2: H18-N1-C2-C3 -169°; N1-C2-C3-C4 -64°; C2-C3-C4-O5 -1°; C3-C6-C7-C8 177°; C6-C7-C8-C9 -178°; hydrogen bond N1-H···O5 2.29 Å, 0.04
3: H18-N1-C2-C3 -142°; N1-C2-C3-C4 170°; C2-C3-C4-O5 6°; C3-C6-C7-C8 -79°; C6-C7-C8-C9 -170°; hydrogen bond N1-H···N11 2.24 Å, 0.05
4: H18-N1-C2-C3 58°; N1-C2-C3-C4 -54°; C2-C3-C4-O5 110°; C3-C6-C7-C8 -83°; C6-C7-C8-C9 -178°; hydrogen bond N1-H···N14 2.23 Å, 0.51
5: H18-N1-C2-C3 -172°; N1-C2-C3-C4 55°; C2-C3-C4-O5 102°; C3-C6-C7-C8 -72°; C6-C7-C8-C9 -63°, 1.60

## NC[C@@]1(C=O)[C@@H](CCCc2nn[nH]n2)C[C@H]1Br

1: H18-N1-C2-C3 -168°; N1-C2-C3-C4 48°; C2-C3-C4-O5 -149°; C3-C6-C7-C8 -73°; C6-C7-C8-C9 176°, 0.00
2: H18-N1-C2-C3 163°; N1-C2-C3-C4 -54°; C2-C3-C4-O5 154°; C3-C6-C7-C8 171°; C6-C7-C8-C9 -179°, 0.61
3: H18-N1-C2-C3 -76°; N1-C2-C3-C4 180°; C2-C3-C4-O5 -156°; C3-C6-C7-C8 -71°; C6-C7-C8-C9 -64°, 0.77
4: H18-N1-C2-C3 -66°; N1-C2-C3-C4 52°; C2-C3-C4-O5 -142°; C3-C6-C7-C8 -73°; C6-C7-C8-C9 179°, 1.95
5: H18-N1-C2-C3 -167°; N1-C2-C3-C4 46°; C2-C3-C4-O5 100°; C3-C6-C7-C8 175°; C6-C7-C8-C9 178°, 2.24

## NC[C@@]1(C=O)[C@H](CCCc2nn[nH]n2)C[C@@H]1Br

1: H18-N1-C2-C3 -62°; N1-C2-C3-C4 -70°; C2-C3-C4-O5 9°; C3-C6-C7-C8 -177°; C6-C7-C8-C9 -61°, 0.00
2: H18-N1-C2-C3 -169°; N1-C2-C3-C4 -69°; C2-C3-C4-O5 7°; C3-C6-C7-C8 -177°; C6-C7-C8-C9 179°, 0.53
3: H18-N1-C2-C3 -64°; N1-C2-C3-C4 63°; C2-C3-C4-O5 12°; C3-C6-C7-C8 -176°; C6-C7-C8-C9 179°, 1.44
4: H18-N1-C2-C3 -64°; N1-C2-C3-C4 64°; C2-C3-C4-O5 11°; C3-C6-C7-C8 180°; C6-C7-C8-C9 176°, 1.55
5: H18-N1-C2-C3 88°; N1-C2-C3-C4 -178°; C2-C3-C4-O5 11°; C3-C6-C7-C8 -173°; C6-C7-C8-C9 -65°, 2.14